Tautomeric equilibria (computed, isolated molecules, 298.15 K, machine-learned potential, ±0.6 kcal/mol)

{"tautomer_a": "OC=C1C=c2cccc(Cc3ccccc3)c2=N1", "tautomer_b": "O=Cc1cc2cccc(Cc3ccccc3)c2[nH]1", "delta_h_a_to_b_kcal_per_mol": -24.3, "delta_g_a_to_b_kcal_per_mol": -24.2}
{"tautomer_a": "O=CC1C=c2cccc(Cc3ccccc3)c2=N1", "tautomer_b": "O=Cc1cc2cccc(Cc3ccccc3)c2[nH]1", "delta_h_a_to_b_kcal_per_mol": -34.4, "delta_g_a_to_b_kcal_per_mol": -33.6}
{"tautomer_a": "O=CC1C=CC=C2C=C(Br)N=C21", "tautomer_b": "O=Cc1cccc2cc(Br)[nH]c12", "delta_h_a_to_b_kcal_per_mol": -41.6, "delta_g_a_to_b_kcal_per_mol": -40.6}
{"tautomer_a": "OC=c1cccc2c1=NC(Br)=C2", "tautomer_b": "O=Cc1cccc2cc(Br)[nH]c12", "delta_h_a_to_b_kcal_per_mol": -20.6, "delta_g_a_to_b_kcal_per_mol": -21.0}
{"tautomer_a": "O=Cc1cccc2c1=NC(C(=O)O)C=2", "tautomer_b": "O=Cc1cccc2cc(C(=O)O)[nH]c12", "delta_h_a_to_b_kcal_per_mol": -38.4, "delta_g_a_to_b_kcal_per_mol": -37.7}
{"tautomer_a": "O=CC1C=CC=C2C=C(C(=O)O)N=C21", "tautomer_b": "O=Cc1cccc2cc(C(=O)O)[nH]c12", "delta_h_a_to_b_kcal_per_mol": -44.7, "delta_g_a_to_b_kcal_per_mol": -43.8}
{"tautomer_a": "O=Cc1cccc2c1=NC(=C(O)O)C=2", "tautomer_b": "O=Cc1cccc2cc(C(=O)O)[nH]c12", "delta_h_a_to_b_kcal_per_mol": -36.0, "delta_g_a_to_b_kcal_per_mol": -35.8}
{"tautomer_a": "OC=c1cccc2c1=NC(C(F)(F)F)=C2", "tautomer_b": "O=Cc1cccc2cc(C(F)(F)F)[nH]c12", "delta_h_a_to_b_kcal_per_mol": -19.9, "delta_g_a_to_b_kcal_per_mol": -20.3}
{"tautomer_a": "O=CC1C=CC=C2C=C(C(F)(F)F)N=C21", "tautomer_b": "O=Cc1cccc2cc(C(F)(F)F)[nH]c12", "delta_h_a_to_b_kcal_per_mol": -41.5, "delta_g_a_to_b_kcal_per_mol": -40.4}
{"tautomer_a": "O=CC1C=CC=C2C=C(C3CC3)N=C21", "tautomer_b": "O=Cc1cccc2cc(C3CC3)[nH]c12", "delta_h_a_to_b_kcal_per_mol": -42.8, "delta_g_a_to_b_kcal_per_mol": -41.8}
{"tautomer_a": "O=CC1C=CC=C2C=C(CO)N=C21", "tautomer_b": "O=Cc1cccc2cc(CO)[nH]c12", "delta_h_a_to_b_kcal_per_mol": -42.4, "delta_g_a_to_b_kcal_per_mol": -41.4}
{"tautomer_a": "OC=c1cccc2c1=NC(CO)=C2", "tautomer_b": "O=Cc1cccc2cc(CO)[nH]c12", "delta_h_a_to_b_kcal_per_mol": -22.6, "delta_g_a_to_b_kcal_per_mol": -23.0}
{"tautomer_a": "O=CC1C=CC=C2C=C(Cc3ccccc3)N=C21", "tautomer_b": "O=Cc1cccc2cc(Cc3ccccc3)[nH]c12", "delta_h_a_to_b_kcal_per_mol": -42.4, "delta_g_a_to_b_kcal_per_mol": -41.1}
{"tautomer_a": "OC=c1cccc2c1=NC(Cc1ccccc1)=C2", "tautomer_b": "O=Cc1cccc2cc(Cc3ccccc3)[nH]c12", "delta_h_a_to_b_kcal_per_mol": -22.1, "delta_g_a_to_b_kcal_per_mol": -22.3}
{"tautomer_a": "OC=c1cccc2c1=NC(Cl)=C2", "tautomer_b": "O=Cc1cccc2cc(Cl)[nH]c12", "delta_h_a_to_b_kcal_per_mol": -20.3, "delta_g_a_to_b_kcal_per_mol": -20.8}
{"tautomer_a": "O=CC1C=CC=C2C=C(Cl)N=C21", "tautomer_b": "O=Cc1cccc2cc(Cl)[nH]c12", "delta_h_a_to_b_kcal_per_mol": -41.2, "delta_g_a_to_b_kcal_per_mol": -40.2}